# Calculated isomers (isolated molecules, 298.15 K)

## C8H10N2O2 (±0.2 kcal/mol)

| isomer | relative enthalpy (kcal/mol) |
| --- | --- |
| Nc1ccc(C/C(O)=N/O)cc1 | 0.0 |
| Nc1ccc(C/C(O)=N\O)cc1 | 3.9 |

## C14H15FS (±0.3 kcal/mol)

| isomer | relative enthalpy (kcal/mol) |
| --- | --- |
| C=C[C@@H](S/C=C\C1CC1)c1ccc(F)cc1 | 0.0 |
| C=C[C@@H](S/C=C/C1CC1)c1ccc(F)cc1 | 1.2 |

## C11H18O (±0.2 kcal/mol)

| isomer | relative enthalpy (kcal/mol) |
| --- | --- |
| C1CC[C@@H]2C[C@@H]3OC[C@@H]3C[C@H]2C1 | 0.0 |
| C1CC[C@H]2C[C@@H]3CO[C@@H]3C[C@H]2C1 | 4.4 |
| C1CC[C@@H]2C[C@@H]3OC[C@H]3C[C@H]2C1 | 8.5 |
| C1CC[C@@H]2C[C@H]3OC[C@@H]3C[C@H]2C1 | 12.4 |

## C4H4BrNO2 (±0.4 kcal/mol)

| isomer | relative enthalpy (kcal/mol) |
| --- | --- |
| O=C1C[C@@H](Br)C(=O)N1 | 0.0 |
| N#CC[C@@H](Br)C(=O)O | 15.5 |
| N#C[C@@H](Br)CC(=O)O | 16.4 |
| NC(=O)C(=C=O)CBr | 24.3 |
| N#CCOC(=O)CBr | 30.4 |
| O=CCC(=O)/N=C\Br | 39.9 |
| COc1nc(Br)co1 | 42.6 |
| OCc1cc(Br)on1 | 63.7 |
| COc1cc(Br)on1 | 68.8 |
| O=[N+]([O-])[C@@H]1C=C(Br)C1 | 115.6 |
| O=[N+]([O-])CC=C=CBr | 123.7 |
| O=[N+]([O-])CC#CCBr | 125.8 |

## C7H11N (±0.18 kcal/mol)

| isomer | relative enthalpy (kcal/mol) |
| --- | --- |
| C=CC(=C)/C=C/CN | 0.0 |
| C=CC(=C)/C=C\CN | 1.5 |

## C4H9ClO2 (±0.3 kcal/mol)

| isomer | relative enthalpy (kcal/mol) |
| --- | --- |
| CCC(O)(O)CCl | 0.0 |
| OC[C@@H](O)CCCl | 10.8 |
| CO[C@@](C)(O)CCl | 11.1 |
| OCC(CO)CCl | 13.6 |
| COCC[C@@H](O)Cl | 17.0 |
| OCCCOCCl | 21.0 |
| COC[C@@H](Cl)CO | 22.7 |
| CO[C@@H](CO)CCl | 23.0 |
| CCOCOCCl | 24.5 |
| COC(CCl)OC | 27.6 |
| COCOCCCl | 27.9 |
| COCCOCCl | 32.3 |

## C5H10FNS (±0.4 kcal/mol)

| isomer | relative enthalpy (kcal/mol) |
| --- | --- |
| F[C@@H]1CCC[C@@H](S)N1 | 0.0 |
| FC1CCN(S)CC1 | 15.6 |
| C/N=C(/CF)CSC | 26.8 |
| CN(/C=C/CF)CS | 30.1 |
| FN1CCC(S)CC1 | 47.2 |

## C10H14 (±0.2 kcal/mol)

| isomer | relative enthalpy (kcal/mol) |
| --- | --- |
| C=C(C)/C=C/C=C/C=C/C | 0.0 |
| C=C(C)/C=C/C=C/C=C\C | 1.1 |
| C=C(C)/C=C/C=C\C=C\C | 1.4 |
| C=C(C)/C=C/C=C\C=C/C | 2.7 |